## Vibrations, computed (gas phase, harmonic)

### O=C[C@@H](O)C[C@H]1CCC[C@H](C#Cc2ccccc2)C1, C17H20O2

Frequencies (harmonic, cm-1): 10, 18, 31, 45, 68, 70, 106, 123, 164, 184, 220, 264, 283, 310, 319, 327, 371, 407, 408, 425, 435, 449, 495, 503, 524, 534, 571, 630, 661, 704, 731, 752, 769, 796, 845, 851, 855, 860, 874, 905, 936, 937, 973, 987, 991, 1006, 1007, 1017, 1032, 1050, 1058, 1086, 1098, 1116, 1127, 1140, 1165, 1171, 1173, 1198, 1211, 1222, 1269, 1272, 1278, 1294, 1307, 1307, 1324, 1342, 1354, 1357, 1363, 1372, 1380, 1396, 1398, 1408, 1413, 1445, 1476, 1477, 1482, 1488, 1494, 1504, 1531, 1620, 1649, 1772, 2292, 2968, 2989, 2999, 3009, 3011, 3025, 3035, 3044, 3048, 3063, 3071, 3081, 3084, 3090, 3181, 3187, 3195, 3203, 3210, 3722
Zero-point energy: 208.5 kcal/mol
Entropy at 298.15 K (vibrations below 60 cm^-1 counted as 60): 572.8 J/(mol K)
Rotational constants (GHz): 0.448, 0.212, 0.155

### O=C[C@@H](OCCF)C(=O)c1cnnnc1, C8H8FN3O3

Frequencies (harmonic, cm-1): 33, 48, 61, 90, 100, 122, 137, 158, 196, 234, 254, 309, 351, 357, 361, 390, 511, 526, 641, 670, 698, 753, 780, 783, 863, 881, 934, 942, 960, 996, 997, 1041, 1074, 1090, 1102, 1124, 1140, 1189, 1200, 1243, 1276, 1312, 1326, 1375, 1377, 1393, 1407, 1413, 1439, 1486, 1502, 1567, 1614, 1746, 1792, 2969, 3027, 3053, 3074, 3121, 3143, 3204, 3215
Zero-point energy: 103.2 kcal/mol
Entropy at 298.15 K (vibrations below 60 cm^-1 counted as 60): 498.3 J/(mol K)
Rotational constants (GHz): 1.258, 0.350, 0.324

### O=C[C@@](OCOC(F)(F)F)(OC(F)(F)F)[C@@H]1C[C@H]2C[C@H]21, C10H10F6O4

Frequencies (harmonic, cm-1): 22, 41, 44, 58, 67, 82, 88, 103, 124, 146, 171, 198, 214, 254, 284, 305, 336, 377, 396, 437, 441, 454, 469, 538, 565, 607, 609, 617, 652, 662, 695, 715, 731, 784, 819, 839, 861, 876, 915, 926, 959, 972, 1002, 1017, 1031, 1058, 1062, 1084, 1086, 1098, 1106, 1152, 1157, 1177, 1206, 1212, 1216, 1228, 1255, 1260, 1272, 1288, 1305, 1310, 1321, 1350, 1359, 1385, 1407, 1460, 1494, 1507, 1528, 1804, 2981, 3066, 3070, 3110, 3115, 3121, 3180, 3209, 3219, 3231
Zero-point energy: 130.0 kcal/mol
Entropy at 298.15 K (vibrations below 60 cm^-1 counted as 60): 586.0 J/(mol K)
Rotational constants (GHz): 0.436, 0.270, 0.197

### O=C[C@@](OCOC(F)(F)F)(OC(F)(F)F)[C@H]1C[C@@H]2C[C@@H]21, C10H10F6O4

Frequencies (harmonic, cm-1): 29, 32, 42, 58, 74, 92, 99, 103, 122, 136, 168, 180, 230, 261, 300, 324, 331, 369, 399, 415, 431, 451, 486, 525, 558, 605, 611, 641, 655, 675, 687, 723, 751, 782, 802, 840, 863, 881, 894, 924, 964, 974, 1004, 1007, 1037, 1052, 1059, 1078, 1090, 1095, 1106, 1148, 1160, 1192, 1200, 1208, 1215, 1235, 1255, 1261, 1268, 1290, 1308, 1311, 1320, 1350, 1363, 1390, 1406, 1461, 1495, 1509, 1525, 1797, 2993, 3077, 3090, 3115, 3118, 3133, 3190, 3205, 3212, 3226
Zero-point energy: 130.2 kcal/mol
Entropy at 298.15 K (vibrations below 60 cm^-1 counted as 60): 582.9 J/(mol K)
Rotational constants (GHz): 0.527, 0.248, 0.212